Calculated tautomers (gas phase, 298.15 K, ±0.5 kcal/mol)

tautomer A	tautomer B	ΔH (A to B) (kcal/mol)	ΔG (A to B) (kcal/mol)	B at equilibrium (%)
Sc1cccnc1Cc1ccccc1	S=C1CC=CN=C1Cc1ccccc1	27.9	27.7	<1
Sc1cccnc1Cc1ccccc1	S=C1CC=CNC1=Cc1ccccc1	27.6	27.2	<1
Sc1cccnc1Cc1ccccc1	SC1=CC=CNC1=Cc1ccccc1	17.7	17.5	<1
CC(=O)C1=CC(=O)C=CC1=O	C=C(O)C1=CC(=O)C=CC1=O	8.0	8.8	<1
CC(=O)OC(C[N+](=O)[O-])C1CC1	CC(=O)OC(C=[N+]([O-])O)C1CC1	13.6	13.3	<1
CC(=O)OC(C[N+](=O)[O-])C1CC1	C=C(O)OC(C=[N+]([O-])O)C1CC1	38.4	40.0	<1
CC(=O)OC(C[N+](=O)[O-])C1CC1	C=C(O)OC(C[N+](=O)[O-])C1CC1	28.1	29.7	<1
CSCOC(=O)CC(N)=O	CSCOC(=O)CC(=N)O	13.2	13.2	<1
CSCOC(=O)CC(N)=O	CSCOC(O)=CC(=N)O	25.6	26.3	<1
CSCOC(=O)CC(N)=O	CSCOC(=O)C=C(N)O	7.6	8.2	<1
CSCOC(=O)CC(N)=O	CSCOC(O)=CC(N)=O	9.8	10.2	<1